Computed isomers (isolated molecules, 298.15 K)

**C15H14N2 (±0.3 kcal/mol)**

isomer	enthalpy above the lowest of these (kcal/mol)
C(=C/c1cnc2c(n1)CCC2)/c1ccccc1	4.5
C(=C\c1cnc2c(n1)CCC2)/c1ccccc1	0.0

**C9H17OP (±0.2 kcal/mol)**

isomer	enthalpy above the lowest of these (kcal/mol)
COC/C=C\[C@@H]1C[C@@H]1P(C)C	2.2
COC/C=C\[C@@H]1C[C@H]1P(C)C	0.9
COC/C=C/[C@@H]1C[C@@H]1P(C)C	0.6
COC/C=C/[C@@H]1C[C@H]1P(C)C	0.0

**C6H14N2 (±0.18 kcal/mol)**

isomer	enthalpy above the lowest of these (kcal/mol)
NCC/C=C\CCN	0.8
NCC/C=C/CCN	0.0

**C6H7FO2 (±0.4 kcal/mol)**

isomer	enthalpy above the lowest of these (kcal/mol)
C#CO[C@@H]1OCC[C@H]1F	51.6
COCc1ccc(F)o1	21.1
C=C/C=C(\OC)C(=O)F	13.4
C=C(C)C(=O)C(=O)CF	13.1
C=C/C=C(/CF)C(=O)O	0.0

**C9H9NO3 (±0.6 kcal/mol)**

isomer	enthalpy above the lowest of these (kcal/mol)
O=C(Cc1ccco1)/N=C/[C@@H]1CO1	73.7
NC(=O)[C@@H](C=O)/C=C\c1ccco1	37.7
O=C(CCO)C(=O)c1ccncc1	35.5
O=C(/C=C/c1ccncc1)OCO	26.1
Nc1ccc(C(=O)CC(=O)O)cc1	0.0

**C17H33N3OSi (±0.3 kcal/mol)**

isomer	enthalpy above the lowest of these (kcal/mol)
C[C@@H](C[C@@H](O)c1ccc[nH]1)[C@@H]1CC[C@H](NN)C[C@H]1[Si](C)(C)C	3.0
C[C@@H](C[C@@H](O)c1ccc[nH]1)[C@@H]1CC[C@@H](NN)C[C@@H]1[Si](C)(C)C	2.9
C[C@@H](C[C@@H](O)c1ccc[nH]1)[C@@H]1CC[C@@H](NN)C[C@H]1[Si](C)(C)C	0.9
C[C@@H](C[C@@H](O)c1ccc[nH]1)[C@H]1CC[C@@H](NN)C[C@@H]1[Si](C)(C)C	0.0

**C7H10F3NO (±0.2 kcal/mol)**

isomer	enthalpy above the lowest of these (kcal/mol)
C=C[C@@H](N/C=C/C)OC(F)(F)F	0.0
C=C[C@@H](N/C=C\C)OC(F)(F)F	0.0

**C9H15NOSi (±0.5 kcal/mol)**

isomer	enthalpy above the lowest of these (kcal/mol)
Cc1ccc(CO[SiH2]CN)cc1	4.1
NCCO[SiH2]Cc1ccccc1	0.0